Geometry and vibrations, computed (gas phase, Å, at the energy minimum)

**C[C@@H](CCN)OC(=O)CCO, C7H15NO3**

26
C[C@@H](CCN)OC(=O)CCO C7H15NO3
C -1.801 1.530 0.644
C 1.944 0.196 -1.688
O 0.168 1.121 -3.109
O 1.898 0.097 0.717
O -0.035 0.352 -0.415
H -0.159 -1.870 3.259
H 1.034 -1.263 2.316
H 3.018 0.255 -1.530
H -1.296 2.474 0.452
H -1.079 -3.020 1.321
C -0.801 0.410 0.819
H -2.112 -1.148 0.193
H 1.717 -0.757 -2.169
H 2.127 1.382 -3.460
H 1.534 2.281 -2.065
N 0.376 -2.024 2.415
C -0.494 -2.102 1.252
C 1.468 1.326 -2.597
H -2.105 -0.846 1.925
H -0.104 0.636 1.624
H -2.400 1.636 1.547
C 1.303 0.203 -0.326
C -1.461 -0.936 1.046
H 0.140 -2.213 0.371
H -0.405 0.965 -2.353
H -2.472 1.316 -0.188

Vibrational wavenumbers, cm⁻¹: 11, 58, 82, 106, 124, 159, 196, 213, 239, 277, 292, 340, 378, 421, 459, 471, 488, 542, 596, 716, 788, 844, 861, 863, 898, 908, 955, 988, 1011, 1067, 1082, 1106, 1112, 1165, 1169, 1193, 1206, 1219, 1286, 1302, 1341, 1363, 1383, 1389, 1397, 1402, 1421, 1423, 1446, 1464, 1473, 1498, 1503, 1506, 1521, 1664, 1791, 3009, 3020, 3044, 3046, 3062, 3067, 3090, 3103, 3110, 3128, 3131, 3132, 3504, 3596, 3815
Zero-point energy: 143.0 kcal/mol
Entropy at 298.15 K (vibrations below 60 cm^-1 counted as 60): 465.3 J/(mol K)
Rotational constants (GHz): 1.564, 0.702, 0.575

**O=C[C@@H]1CCN(Cc2ccccc2)C1, C12H15NO**

29
O=C[C@@H]1CCN(Cc2ccccc2)C1 C12H15NO
C 1.430 0.426 -2.876
C 0.164 -0.367 -2.517
C -1.080 -1.635 1.977
C -1.824 0.953 2.644
C 2.085 0.715 -1.515
H -0.591 -2.073 -0.534
N -0.027 -0.114 -1.092
C -1.213 -0.682 0.972
C -1.321 -1.303 3.308
H 2.085 -0.150 -3.525
O 1.700 3.079 -1.841
H -0.782 -2.644 1.718
H 3.154 0.491 -1.496
H -1.675 1.363 0.539
C 1.317 -0.173 -0.541
H -2.111 1.963 2.900
C -0.958 -1.035 -0.470
H 0.323 -1.441 -2.700
H -0.716 -0.055 -3.078
H 2.104 2.346 -0.019
H 1.337 0.186 0.489
H -1.877 0.254 4.676
H -1.893 -0.989 -1.033
H 1.196 1.365 -3.373
C 1.946 2.163 -1.098
H 1.717 -1.200 -0.554
C -1.587 0.618 1.317
C -1.692 -0.008 3.644
H -1.212 -2.054 4.078

Vibrational wavenumbers, cm⁻¹: 26, 44, 45, 72, 84, 159, 214, 277, 309, 326, 348, 411, 412, 473, 590, 623, 629, 653, 690, 711, 758, 819, 833, 853, 863, 889, 930, 955, 967, 990, 991, 1007, 1016, 1018, 1022, 1049, 1100, 1111, 1122, 1162, 1173, 1183, 1196, 1204, 1234, 1243, 1250, 1264, 1303, 1321, 1330, 1346, 1358, 1364, 1383, 1409, 1422, 1487, 1497, 1504, 1512, 1530, 1533, 1634, 1655, 1784, 2912, 2927, 2928, 2934, 3052, 3052, 3081, 3084, 3092, 3135, 3170, 3180, 3188, 3197, 3206
Zero-point energy: 155.5 kcal/mol
Entropy at 298.15 K (vibrations below 60 cm^-1 counted as 60): 470.2 J/(mol K)
Rotational constants (GHz): 1.387, 0.389, 0.341

**FC/C=C\[C@@H]1C[C@H]1c1ccc(F)cc1, C12H12F2**

26
FC/C=C\[C@@H]1C[C@H]1c1ccc(F)cc1 C12H12F2
H -2.514 1.811 0.799
H 2.468 -3.967 0.841
C -1.715 -0.986 0.695
H -2.490 -1.698 0.455
H -1.502 -0.403 -1.410
C 1.009 -3.290 -0.568
H 1.885 3.354 -0.848
C -0.315 -1.293 0.211
C -0.710 1.235 -0.203
C 0.927 2.999 -0.499
F 3.319 -2.811 -0.553
C -1.125 -0.180 -0.419
C 0.530 1.678 -0.666
H -0.899 -2.799 -1.229
C -1.172 3.471 0.613
H 0.481 -0.958 0.860
C -1.551 2.144 0.436
C 0.063 3.871 0.140
F 0.441 5.148 0.311
H 1.038 -4.152 -1.222
C -0.081 -2.515 -0.573
H -1.814 4.185 1.108
H 2.116 -2.233 0.948
C 2.221 -3.074 0.268
H -1.804 -0.516 1.663
H 1.194 0.979 -1.157

Vibrational wavenumbers, cm⁻¹: 16, 22, 47, 76, 90, 171, 200, 243, 287, 346, 372, 399, 423, 464, 484, 532, 560, 590, 645, 703, 739, 772, 832, 835, 853, 860, 915, 936, 961, 971, 981, 994, 1002, 1032, 1035, 1066, 1071, 1104, 1110, 1118, 1175, 1196, 1211, 1247, 1264, 1273, 1292, 1310, 1319, 1322, 1391, 1418, 1436, 1471, 1500, 1522, 1556, 1639, 1659, 1713, 3066, 3125, 3135, 3140, 3143, 3178, 3182, 3186, 3188, 3215, 3216, 3235
Zero-point energy: 131.2 kcal/mol
Entropy at 298.15 K (vibrations below 60 cm^-1 counted as 60): 476.0 J/(mol K)
Rotational constants (GHz): 1.275, 0.294, 0.249

**C1CC[C@@H]2CCN[C@@H]2CSC1, C9H17NS**

28
C1CC[C@@H]2CCN[C@@H]2CSC1 C9H17NS
H -2.516 -1.461 0.998
H 2.547 -0.224 -1.983
H 0.100 -0.832 -3.127
H 1.764 1.376 -0.452
H -2.440 0.283 1.080
H -0.497 -1.506 -0.457
C -1.821 -0.618 1.006
H 1.238 -1.370 0.751
H 1.162 0.479 -3.631
C -0.240 0.640 -0.627
H -1.673 -0.901 3.105
H -0.573 1.398 2.122
C -0.158 0.523 2.620
C -0.981 -0.725 2.279
C -0.298 1.044 -2.104
H -0.560 1.469 0.004
C 0.646 0.045 -2.774
H -1.873 -0.664 -1.111
H -0.199 0.720 3.690
S 1.626 0.425 2.311
C 1.269 0.396 -0.484
H 2.805 -0.610 0.609
N 1.585 -0.354 -1.709
H -0.334 -1.604 2.239
C 1.738 -0.404 0.717
H 0.090 2.058 -2.218
C -1.100 -0.602 -0.341
H -1.307 1.019 -2.513

Vibrational wavenumbers, cm⁻¹: 94, 107, 148, 176, 204, 229, 261, 329, 337, 377, 406, 461, 501, 575, 659, 676, 769, 776, 806, 818, 831, 881, 890, 908, 931, 952, 957, 1027, 1049, 1052, 1075, 1098, 1116, 1125, 1154, 1158, 1194, 1212, 1229, 1231, 1265, 1267, 1278, 1312, 1320, 1321, 1337, 1356, 1380, 1382, 1391, 1401, 1411, 1446, 1461, 1485, 1494, 1496, 1500, 1511, 1534, 2973, 3012, 3027, 3031, 3036, 3048, 3055, 3057, 3060, 3069, 3072, 3078, 3083, 3103, 3108, 3113, 3568
Zero-point energy: 159.6 kcal/mol
Entropy at 298.15 K (vibrations below 60 cm^-1 counted as 60): 416.6 J/(mol K)
Rotational constants (GHz): 1.493, 0.772, 0.585

**C=CCNC(C)=O, C5H9NO**

16
C=CCNC(C)=O C5H9NO
C 1.204 -1.424 0.382
C 1.134 0.040 0.080
H -0.594 -0.015 -1.150
C 2.031 -2.266 -0.235
C -2.364 1.511 -0.162
H -3.094 1.217 0.588
C -0.983 1.263 0.394
H 1.344 0.632 0.970
H -2.560 0.973 -1.087
N -0.196 0.433 -0.345
H 2.058 -3.317 0.014
H 2.712 -1.919 -1.001
H 1.865 0.300 -0.686
H -2.478 2.578 -0.336
O -0.606 1.781 1.429
H 0.526 -1.786 1.147

Vibrational wavenumbers, cm⁻¹: 13, 46, 83, 121, 263, 353, 376, 452, 481, 610, 633, 679, 867, 937, 944, 999, 1018, 1036, 1059, 1122, 1173, 1269, 1296, 1316, 1372, 1407, 1462, 1480, 1494, 1496, 1554, 1694, 1750, 3050, 3058, 3114, 3143, 3144, 3147, 3161, 3239, 3655
Zero-point energy: 85.2 kcal/mol
Entropy at 298.15 K (vibrations below 60 cm^-1 counted as 60): 380.3 J/(mol K)
Rotational constants (GHz): 7.240, 1.249, 1.152